# Tautomers, calculated (isolated molecules, 298.15 K, from a machine-learned potential, ±0.6 kcal/mol)

tautomer A,tautomer B,ΔH (A to B) (kcal/mol),ΔG (A to B) (kcal/mol),B at equilibrium (%)
CC(O)=NC1CC(CO)CCC1CN,CC(=O)NC1CC(CO)CCC1CN,-11.1,-11.3,>99
C=C(O)NC1CC(CO)CCC1CN,CC(=O)NC1CC(CO)CCC1CN,-26.3,-25.5,>99
CC(O)=NC1CC(S(C)(=O)=O)CCC1C=O,CC(=O)NC1CC(S(C)(=O)=O)CCC1C=O,-15.1,-15.5,>99
CC(=O)NC1CC(S(C)(=O)=O)CCC1=CO,CC(=O)NC1CC(S(C)(=O)=O)CCC1C=O,-5.7,-6.4,>99
CC(O)=NC1CC(S(C)(=O)=O)CCC1=CO,CC(=O)NC1CC(S(C)(=O)=O)CCC1C=O,-20.6,-20.7,>99
C=C(O)NC1CC(S(C)(=O)=O)CCC1=CO,CC(=O)NC1CC(S(C)(=O)=O)CCC1C=O,-34.6,-35.7,>99
CC(O)=NC1CCC(C(=O)O)C(S(C)(=O)=O)C1,CC(=O)NC1CCC(C(=O)O)C(S(C)(=O)=O)C1,-13.8,-14.5,>99
C=C(O)NC1CCC(C(=O)O)C(S(C)(=O)=O)C1,CC(=O)NC1CCC(C(=O)O)C(S(C)(=O)=O)C1,-25.9,-26.9,>99
CC(O)=NC1CCC(=C(O)O)C(S(C)(=O)=O)C1,CC(=O)NC1CCC(C(=O)O)C(S(C)(=O)=O)C1,-34.8,-36.1,>99
C=C(O)NC1CCC(=C(O)O)C(S(C)(=O)=O)C1,CC(=O)NC1CCC(C(=O)O)C(S(C)(=O)=O)C1,-45.9,-47.7,>99
C=C(O)NC1CCC(C2CC2)CC1N,CC(=O)NC1CCC(C2CC2)CC1N,-28.2,-28.9,>99
CC(O)=NC1CCC(C2CC2)CC1N,CC(=O)NC1CCC(C2CC2)CC1N,-12.8,-14.1,>99
CC(O)=NC1CCC(=CO)CC1CN,CC(=O)NC1CCC(C=O)CC1CN,-18.7,-19.7,>99
C=C(O)NC1CCC(C=O)CC1CN,CC(=O)NC1CCC(C=O)CC1CN,-28.2,-27.7,>99
CC(O)=NC1CCC(C=O)CC1CN,CC(=O)NC1CCC(C=O)CC1CN,-14.9,-14.3,>99
C=C(O)NC1CCC(CN)C(C2CC2)C1,CC(=O)NC1CCC(CN)C(C2CC2)C1,-26.5,-27.3,>99
CC(O)=NC1CCC(CN)C(C2CC2)C1,CC(=O)NC1CCC(CN)C(C2CC2)C1,-14.2,-14.6,>99
C=C(O)NC1CCC(CN)C(F)C1,CC(=O)NC1CCC(CN)C(F)C1,-25.6,-25.9,>99
CC(O)=NC1CCC(CN)C(F)C1,CC(=O)NC1CCC(CN)C(F)C1,-14.6,-14.9,>99
CC(O)=NC1CCC(CN)CC1N(C)C,CC(=O)NC1CCC(CN)CC1N(C)C,-13.6,-15.3,>99
C=C(O)NC1CCC(CN)CC1N(C)C,CC(=O)NC1CCC(CN)CC1N(C)C,-30.5,-31.3,>99
C=C(O)NC1CCC(CO)CC1N,CC(=O)NC1CCC(CO)CC1N,-25.5,-26.1,>99
CC(O)=NC1CCC(CO)CC1N,CC(=O)NC1CCC(CO)CC1N,-11.5,-12.7,>99
CC(O)=NC1CCC(N(C)C)C(C(C)C)C1,CC(=O)NC1CCC(N(C)C)C(C(C)C)C1,-14.9,-15.9,>99
C=C(O)NC1CCC(N(C)C)C(C(C)C)C1,CC(=O)NC1CCC(N(C)C)C(C(C)C)C1,-24.9,-25.8,>99
CC(=O)NC1CCC(O)CC1=C(N)O,CC(=O)NC1CCC(O)CC1C(N)=O,-21.8,-21.7,>99
C=C(O)NC1CCC(O)CC1C(N)=O,CC(=O)NC1CCC(O)CC1C(N)=O,-26.7,-26.6,>99
CC(O)=NC1CCC(O)CC1C(N)=O,CC(=O)NC1CCC(O)CC1C(N)=O,-15.5,-15.0,>99
C=C(O)NC1CCC(O)CC1C(=N)O,CC(=O)NC1CCC(O)CC1C(N)=O,-40.2,-40.8,>99
C=C(O)NC1CCC(S)C(C2CC2)C1,CC(=O)NC1CCC(S)C(C2CC2)C1,-25.6,-26.2,>99
CC(O)=NC1CCC(S)C(C2CC2)C1,CC(=O)NC1CCC(S)C(C2CC2)C1,-15.2,-15.6,>99